## Bond strengths (calculated, gas phase, 298.15 K, some bonds left out, ±2 kJ/mol)

### COC(=O)C(=O)C1CC1

bond	radicals formed	bond dissociation enthalpy (kJ/mol)
C-O	methyl radical ([CH3]) + [O]C(=O)C(=O)C1CC1	372
C-O	methoxy radical (C[O]) + O=[C]C(=O)C1CC1	405
C-C	CO[C]=O + O=[C]C1CC1	338
C-C	COC(=O)[C]=O + [CH]1CC1	406
C-H	[CH2]OC(=O)C(=O)C1CC1 + hydrogen atom ([H])	416
C-H	COC(=O)C(=O)[C]1CC1 + hydrogen atom ([H])	438
C-H	COC(=O)C(=O)C1[CH]C1 + hydrogen atom ([H])	459

### COC(=O)C(=O)C1CO1

bond	radicals formed	bond dissociation enthalpy (kJ/mol)
C-O	methoxy radical (C[O]) + O=[C]C(=O)C1CO1	402
C-C	CO[C]=O + O=[C]C1CO1	337
C-C	COC(=O)[C]=O + [CH]1CO1	370
C-H	[CH2]OC(=O)C(=O)C1CO1 + hydrogen atom ([H])	421
C-H	COC(=O)C(=O)[C]1CO1 + hydrogen atom ([H])	397
C-H	COC(=O)C(=O)C1[CH]O1 + hydrogen atom ([H])	435

### COC(=O)C(=O)C=O

bond	radicals formed	bond dissociation enthalpy (kJ/mol)
C-O	methoxy radical (C[O]) + O=[C]C(=O)C=O	374
C-C	CO[C]=O + O=[C]C=O	314
C-C	COC(=O)[C]=O + formyl radical ([CH]=O)	289
C-H	[CH2]OC(=O)C(=O)C=O + hydrogen atom ([H])	420
C-H	COC(=O)C(=O)[C]=O + hydrogen atom ([H])	338

### COC(=O)C(=O)CCO

bond	radicals formed	bond dissociation enthalpy (kJ/mol)
C-O	methoxy radical (C[O]) + O=[C]C(=O)CCO	406
C-C	CO[C]=O + O=[C]CCO	337
C-C	COC(=O)[C]=O + [CH2]CO	364
C-C	[CH2]C(=O)C(=O)OC + [CH2]O	340
C-O	[CH2]CC(=O)C(=O)OC + hydroxyl radical ([OH])	399
C-H	[CH2]OC(=O)C(=O)CCO + hydrogen atom ([H])	425
C-H	COC(=O)C(=O)[CH]CO + hydrogen atom ([H])	385
C-H	COC(=O)C(=O)C[CH]O + hydrogen atom ([H])	392
O-H	COC(=O)C(=O)CC[O] + hydrogen atom ([H])	450